# Tautomeric equilibria, calculated (isolated molecules, 298.15 K, ±0.03 eV)

tautomer A: tautomer B; ΔH (A to B) (eV); ΔG (A to B) (eV)
O=C(Cc1ccncc1)C(O)c1ccc(Cl)cc1: OC(=Cc1ccncc1)C(O)c1ccc(Cl)cc1; 0.417; 0.403
O=C(Cc1ccncc1)C(O)c1ccc(Cl)cc1: O=C(C(O)=CC1C=CNC=C1)c1ccc(Cl)cc1; 1.078; 1.043
O=C(Cc1ccncc1)C(O)c1ccc(Cl)cc1: O=C(C=C1C=CNC=C1)C(O)c1ccc(Cl)cc1; 0.426; 0.419
O=C(Cc1ccncc1)C(O)c1ccc(Cl)cc1: O=C(CC1C=CNC=C1)C(=O)c1ccc(Cl)cc1; 0.903; 0.871
C=CN1CCC(C(N)=O)C1: C=CN1CCC(=C(N)O)C1; 1.022; 1.009
C=CN1CCC(C(N)=O)C1: C=CN1CCC(C(=N)O)C1; 0.539; 0.547
C#CN1CC(OC)CC1=O: C#CN1CC(OC)C=C1O; 0.947; 0.947